Calculated positions (Å), relaxed molecules. Atoms in the order of the SMILES, hydrogens last

27
C10H15NSi
C 2.568 -1.386 1.746
Si 0.743 -0.988 1.743
C -0.222 -2.488 2.298
C 0.397 0.456 2.875
C 0.222 -0.550 0.007
C -0.323 0.627 -0.339
C -0.754 1.034 -1.684
C -1.173 2.345 -1.907
C -1.574 2.732 -3.180
N -1.594 1.912 -4.233
C -1.197 0.653 -4.014
C -0.776 0.173 -2.783
H 2.902 -1.674 2.744
H 3.159 -0.527 1.427
H 2.790 -2.213 1.070
H -0.061 -3.329 1.623
H 0.085 -2.801 3.298
H -1.291 -2.279 2.324
H 0.694 0.212 3.897
H 0.952 1.344 2.573
H -0.664 0.707 2.890
H 0.367 -1.289 -0.779
H -0.468 1.388 0.423
H -1.182 3.059 -1.096
H -1.898 3.748 -3.362
H -1.222 -0.005 -4.873
H -0.479 -0.863 -2.690

Bonds of each atom but hydrogen, with their lengths:
C1: Si2 1.868, H13 1.091, H14 1.090, H15 1.091
Si2: C1 1.868, C3 1.868, C4 1.867, C5 1.865
C3: Si2 1.868, H16 1.090, H17 1.092, H18 1.090
C4: Si2 1.867, H19 1.092, H20 1.090, H21 1.090
C5: Si2 1.865, C6 1.342, H22 1.089
C6: C5 1.342, C7 1.470, H23 1.087
C7: C6 1.470, C8 1.394, C12 1.396
C8: C7 1.394, C9 1.390, H24 1.081
C9: C8 1.390, N10 1.335, H25 1.082
N10: C9 1.335, C11 1.338
C11: N10 1.338, C12 1.387, H26 1.082
C12: C7 1.396, C11 1.387, H27 1.082

Double bond: C5=C6
Aromatic bonds: C7:C8, C7:C12, C8:C9, C9:N10, N10:C11, C11:C12

C5=C6 E: Si2 and C7 on opposite sides

SMILES: C[Si](C)(C)/C=C/c1ccncc1


27
C10H12N2O3
C 4.220 -2.432 -0.045
O 2.911 -2.791 0.412
C 1.911 -2.237 -0.285
O 2.056 -1.504 -1.224
C 0.582 -2.714 0.261
O -0.488 -1.988 -0.304
C -0.584 -0.704 0.109
N 0.162 -0.256 1.026
C -1.658 -0.004 -0.685
C -1.835 1.432 -0.297
C -2.723 1.811 0.705
C -2.823 3.153 1.050
N -2.110 4.124 0.473
C -1.260 3.753 -0.487
C -1.086 2.438 -0.902
H 4.910 -2.962 0.600
H 4.352 -2.733 -1.081
H 4.361 -1.358 0.036
H 0.434 -3.751 -0.033
H 0.593 -2.636 1.345
H -0.046 0.721 1.209
H -2.587 -0.561 -0.553
H -1.384 -0.090 -1.737
H -3.331 1.074 1.212
H -3.511 3.466 1.825
H -0.690 4.548 -0.949
H -0.378 2.202 -1.685

Bonds of each atom but hydrogen, with their lengths:
C1: O2 1.432, H16 1.083, H17 1.087, H18 1.086
O2: C1 1.432, C3 1.339
C3: O2 1.339, O4 1.200, C5 1.514
O4: C3 1.200
C5: C3 1.514, O6 1.411, H19 1.088, H20 1.087
O6: C5 1.411, C7 1.352
C7: O6 1.352, N8 1.264, C9 1.508
N8: C7 1.264, H21 1.016
C9: C7 1.508, C10 1.498, H22 1.091, H23 1.090
C10: C9 1.498, C11 1.391, C15 1.393
C11: C10 1.391, C12 1.389, H24 1.082
C12: C11 1.389, N13 1.336, H25 1.083
N13: C12 1.336, C14 1.335
C14: N13 1.335, C15 1.390, H26 1.082
C15: C10 1.393, C14 1.390, H27 1.082

Double bonds: C3=O4, C7=N8
Aromatic bonds: C10:C11, C10:C15, C11:C12, C12:N13, N13:C14, C14:C15

SMILES: COC(=O)COC(=N)Cc1ccncc1


21
C7H13Br
C -1.936 0.120 -1.095
C -0.569 0.217 -0.416
C -0.466 1.594 0.249
C 0.511 0.059 -1.490
C -0.482 -0.894 0.615
C 0.535 -1.238 1.415
C 1.864 -0.587 1.511
Br 3.262 -1.791 0.837
H -2.740 0.227 -0.365
H -2.054 -0.844 -1.592
H -2.047 0.904 -1.844
H -1.247 1.717 0.999
H 0.494 1.745 0.738
H -0.587 2.377 -0.501
H 0.417 -0.908 -1.985
H 1.519 0.121 -1.085
H 0.401 0.841 -2.242
H -1.379 -1.498 0.713
H 0.395 -2.086 2.074
H 1.961 0.317 0.926
H 2.151 -0.394 2.539

Bonds of each atom but hydrogen, with their lengths:
C1: C2 1.529, H9 1.091, H10 1.091, H11 1.090
C2: C1 1.529, C3 1.533, C4 1.531, C5 1.518
C3: C2 1.533, H12 1.090, H13 1.088, H14 1.091
C4: C2 1.531, H15 1.090, H16 1.088, H17 1.090
C5: C2 1.518, C6 1.339, H18 1.086
C6: C5 1.339, C7 1.483, H19 1.083
C7: C6 1.483, Br8 1.964, H20 1.081, H21 1.085
Br8: C7 1.964

Double bond: C5=C6

C5=C6 Z: C2 and C7 on the same side

SMILES: CC(C)(C)/C=C\CBr


25
C9H13NO2
C 0.565 2.833 0.900
C 0.749 1.766 0.121
C 1.526 1.820 -1.160
C 0.164 0.441 0.527
C 1.234 -0.598 0.839
C 0.674 -1.950 1.300
C 0.161 -2.762 0.197
N -0.229 -3.402 -0.685
O -0.653 -0.022 -0.571
C -1.852 -0.559 -0.257
C -2.583 -0.975 -1.493
O -2.246 -0.696 0.874
H -0.013 2.770 1.812
H 0.989 3.794 0.642
H 1.820 2.842 -1.387
H 2.429 1.212 -1.104
H 0.927 1.435 -1.985
H -0.479 0.572 1.394
H 1.876 -0.745 -0.029
H 1.852 -0.193 1.641
H 1.461 -2.526 1.786
H -0.131 -1.807 2.020
H -2.047 -1.812 -1.938
H -2.602 -0.158 -2.210
H -3.589 -1.281 -1.230

Bonds of each atom but hydrogen, with their lengths:
C1: C2 1.334, H13 1.082, H14 1.082
C2: C1 1.334, C3 1.499, C4 1.504
C3: C2 1.499, H15 1.087, H16 1.090, H17 1.090
C4: C2 1.504, C5 1.524, O9 1.445, H18 1.087
C5: C4 1.524, C6 1.534, H19 1.090, H20 1.090
C6: C5 1.534, C7 1.463, H21 1.090, H22 1.089
C7: C6 1.463, N8 1.157
N8: C7 1.157
O9: C4 1.445, C10 1.351
C10: O9 1.351, C11 1.495, O12 1.205
C11: C10 1.495, H23 1.089, H24 1.087, H25 1.084
O12: C10 1.205

Double bonds: C1=C2, C10=O12
Triple bond: C7#N8

C4 [C@H]: H18, C5, O9 anticlockwise seen from C2

SMILES: C=C(C)[C@H](CCC#N)OC(C)=O


20
C7H10O2S
C -1.010 0.142 2.718
S -1.635 -0.545 1.181
O -1.729 -2.011 1.391
C -0.140 -0.270 0.185
C -0.267 -1.127 -1.068
C 0.837 -0.831 -2.037
C 1.543 0.308 -2.026
C 1.244 1.394 -1.077
O 1.906 2.411 -1.031
C 0.036 1.196 -0.180
H -0.128 -0.424 3.012
H -0.786 1.199 2.596
H -1.799 0.015 3.456
H 0.703 -0.628 0.783
H -1.232 -0.937 -1.553
H -0.267 -2.181 -0.795
H 1.061 -1.588 -2.778
H 2.348 0.491 -2.724
H 0.159 1.845 0.685
H -0.843 1.540 -0.736

Bonds of each atom but hydrogen, with their lengths:
C1: S2 1.796, H11 1.088, H12 1.087, H13 1.088
S2: C1 1.796, O3 1.484, C4 1.817
O3: S2 1.484
C4: S2 1.817, C5 1.523, C10 1.521, H14 1.094
C5: C4 1.523, C6 1.498, H15 1.097, H16 1.089
C6: C5 1.498, C7 1.340, H17 1.083
C7: C6 1.340, C8 1.473, H18 1.081
C8: C7 1.473, O9 1.214, C10 1.518
O9: C8 1.214
C10: C4 1.521, C8 1.518, H19 1.088, H20 1.095

Double bonds: S2=O3, C6=C7, C8=O9

SMILES: C[S@](=O)[C@H]1CC=CC(=O)C1


26
C11H8F3NO3
O -3.059 -0.201 -3.852
N -3.565 -0.012 -2.757
O -4.748 0.233 -2.568
C -2.688 -0.082 -1.581
C -3.232 0.153 -0.330
C -2.394 0.087 0.776
C -1.040 -0.211 0.633
C -0.129 -0.270 1.835
C 0.949 0.781 1.761
C 2.230 0.519 1.790
C 3.505 0.258 1.867
O 4.368 -0.015 0.805
C 3.852 -0.101 -0.437
F 4.845 -0.369 -1.261
F 2.945 -1.078 -0.542
F 3.265 1.025 -0.833
C -0.526 -0.442 -0.645
C -1.346 -0.380 -1.761
H -4.282 0.381 -0.237
H -2.800 0.271 1.762
H 0.334 -1.253 1.911
H -0.719 -0.111 2.739
H 0.623 1.811 1.656
H 4.057 0.226 2.792
H 0.524 -0.667 -0.766
H -0.965 -0.555 -2.756

Bonds of each atom but hydrogen, with their lengths:
O1: N2 1.221
N2: O1 1.221, O3 1.223, C4 1.469
O3: N2 1.223
C4: N2 1.469, C5 1.384, C18 1.386
C5: C4 1.384, C6 1.389, H19 1.078
C6: C5 1.389, C7 1.394, H20 1.082
C7: C6 1.394, C8 1.509, C17 1.397
C8: C7 1.509, C9 1.507, H21 1.089, H22 1.091
C9: C8 1.507, C10 1.308, H23 1.085
C10: C9 1.308, C11 1.304
C11: C10 1.304, O12 1.395, H24 1.078
O12: C11 1.395, C13 1.348
C13: O12 1.348, F14 1.318, F15 1.337, F16 1.330
F14: C13 1.318
F15: C13 1.337
F16: C13 1.330
C17: C7 1.397, C18 1.386, H25 1.081
C18: C4 1.386, C17 1.386, H26 1.080

Double bonds: O1=N2, C9=C10, C10=C11
Aromatic bonds: C4:C5, C4:C18, C5:C6, C6:C7, C7:C17, C17:C18

SMILES: O=[N+]([O-])c1ccc(CC=C=COC(F)(F)F)cc1


22
C5H13BN2O
C -2.464 1.447 -2.221
C -2.321 0.202 -1.387
O -3.218 -0.597 -1.247
N -1.093 -0.007 -0.761
B 0.088 0.755 -0.790
C 1.340 0.198 -0.019
N 1.024 -0.874 0.923
C 0.463 -0.315 2.142
C 2.207 -1.654 1.245
H -1.709 1.472 -3.004
H -2.327 2.336 -1.607
H -3.456 1.448 -2.658
H -1.072 -0.870 -0.228
H 0.136 1.760 -1.426
H 2.002 -0.205 -0.794
H 1.922 1.002 0.462
H 1.178 0.348 2.653
H 0.189 -1.118 2.824
H -0.432 0.262 1.913
H 2.995 -1.038 1.705
H 1.944 -2.449 1.940
H 2.607 -2.106 0.339

Bonds of each atom but hydrogen, with their lengths:
C1: C2 1.505, H10 1.088, H11 1.089, H12 1.084
C2: C1 1.505, O3 1.209, N4 1.394
O3: C2 1.209
N4: C2 1.394, B5 1.406, H13 1.015
B5: N4 1.406, C6 1.572, H14 1.190
C6: B5 1.572, N7 1.462, H15 1.096, H16 1.103
N7: C6 1.462, C8 1.454, C9 1.453
C8: N7 1.454, H17 1.101, H18 1.089, H19 1.089
C9: N7 1.453, H20 1.101, H21 1.088, H22 1.089

Double bond: C2=O3

SMILES: CC(=O)NBCN(C)C


21
C6H11NO3
C 0.159 -2.394 -1.495
C -0.134 -0.905 -1.620
C 0.595 -0.072 -0.579
C 0.328 1.422 -0.683
O 0.673 1.936 0.603
C 0.213 1.020 1.547
O -1.128 1.334 1.945
N -1.083 2.332 2.964
O -2.161 2.687 3.246
C 0.172 -0.353 0.871
H 1.228 -2.588 -1.592
H -0.356 -2.964 -2.266
H -0.163 -2.777 -0.526
H 0.149 -0.561 -2.617
H -1.209 -0.729 -1.521
H 1.672 -0.233 -0.674
H 0.941 1.936 -1.418
H -0.729 1.614 -0.895
H 0.849 1.099 2.424
H 0.826 -1.061 1.376
H -0.846 -0.742 0.912

Bonds of each atom but hydrogen, with their lengths:
C1: C2 1.523, H11 1.091, H12 1.088, H13 1.091
C2: C1 1.523, C3 1.520, H14 1.092, H15 1.094
C3: C2 1.520, C4 1.521, C10 1.536, H16 1.093
C4: C3 1.521, O5 1.427, H17 1.086, H18 1.095
O5: C4 1.427, C6 1.393
C6: O5 1.393, O7 1.434, C10 1.531, H19 1.086
O7: C6 1.434, N8 1.427
N8: O7 1.427, O9 1.169
O9: N8 1.169
C10: C3 1.536, C6 1.531, H20 1.088, H21 1.091

Double bond: N8=O9

C6 [C@@H]: H19, O7, C10 clockwise seen from O5

SMILES: CC[C@H]1CO[C@@H](ON=O)C1